## Calculated bond lengths and angles (gas phase, atoms numbered as in the SMILES, hydrogens last)

### CNCC(=O)[C@@H]1[C@@H]2CCN[C@@H]2C[C@@H]1/C=C(/NC(C)=O)n1ncnn1

bond: length (Å)
C1-N2: 1.456
N2-C3: 1.437
C3-C4: 1.519
C4=O5: 1.215
C4-C6: 1.518
C6-C7: 1.540
C7-C8: 1.539
C8-C9: 1.543
C9-N10: 1.463
N10-C11: 1.463
C11-C12: 1.530
C12-C13: 1.537
C13-C14: 1.493
C14=C15: 1.334
C15-N16: 1.401
N16-C17: 1.377
C17-C18: 1.506
C17=O19: 1.213
C15-N20: 1.427
N20:N21: 1.329
N21:C22: 1.324
C22:N23: 1.348
N23:N24: 1.310
C13-C6: 1.557
N24:N20: 1.326
C11-C7: 1.558

angle: value (degrees)
C1-N2-C3: 113.5
N2-C3-C4: 117.1
C3-C4-O5: 122.0
C3-C4-C6: 115.5
O5-C4-C6: 122.4
C4-C6-C7: 115.6
C4-C6-C13: 109.1
C7-C6-C13: 102.5
C6-C7-C8: 118.8
C6-C7-C11: 105.6
C8-C7-C11: 104.7
C7-C8-C9: 103.4
C8-C9-N10: 106.4
C9-N10-C11: 103.6

### CNCC(=O)CNCc1ccc2[nH]cnc2c1

bond: length (Å)
C1-N2: 1.456
N2-C3: 1.453
C3-C4: 1.518
C4=O5: 1.212
C4-C6: 1.522
C6-N7: 1.449
N7-C8: 1.468
C8-C9: 1.509
C9:C10: 1.410
C10:C11: 1.383
C11:C12: 1.393
C12:N13: 1.379
N13:C14: 1.367
C14:N15: 1.307
N15:C16: 1.389
C16:C17: 1.396
C17:C9: 1.386
C16:C12: 1.401

angle: value (degrees)
C1-N2-C3: 111.4
N2-C3-C4: 113.4
C3-C4-O5: 120.9
C3-C4-C6: 117.8
O5-C4-C6: 121.0
C4-C6-N7: 114.9
C6-N7-C8: 113.3
N7-C8-C9: 114.2
C8-C9-C10: 119.5
C8-C9-C17: 120.0
C10-C9-C17: 120.1
C9-C10-C11: 122.4
C10-C11-C12: 116.5
C11-C12-N13: 133.0